Conformers, computed (isolated molecules, atoms numbered as in the SMILES, hydrogens last, machine-learned potential, ±0.4 kJ/mol)

**C#CC/C=C/C(=C)c1ccccc1**

conformer	shape	energy above the lowest (kJ/mol)
1	C2-C3-C4-C5 125°; C4-C5-C6-C7 -169°; C5-C6-C8-C9 53°	0.00
2	C2-C3-C4-C5 0°; C4-C5-C6-C7 -180°; C5-C6-C8-C9 89°	0.23
3	C2-C3-C4-C5 0°; C4-C5-C6-C7 42°; C5-C6-C8-C9 -149°	3.54
4	C2-C3-C4-C5 121°; C4-C5-C6-C7 -42°; C5-C6-C8-C9 148°	5.86
5	C2-C3-C4-C5 -121°; C4-C5-C6-C7 -41°; C5-C6-C8-C9 147°	6.11

**C#CC/C=C\C(=C)c1ccco1**

conformer	shape	energy above the lowest (kJ/mol)
1	C2-C3-C4-C5 105°; C4-C5-C6-C7 -48°; C5-C6-C8-C9 -8°	0.00
2	C2-C3-C4-C5 138°; C4-C5-C6-C7 50°; C5-C6-C8-C9 9°	1.52
3	C2-C3-C4-C5 133°; C4-C5-C6-C7 -120°; C5-C6-C8-C9 6°	5.78

**C#CC/C=C/C(=C)c1cccs1**

conformer	shape	energy above the lowest (kJ/mol)
1	C2-C3-C4-C5 -1°; C4-C5-C6-C7 -169°; C5-C6-C8-C9 -132°	0.00
2	C2-C3-C4-C5 125°; C4-C5-C6-C7 -167°; C5-C6-C8-C9 43°	0.86
3	C2-C3-C4-C5 1°; C4-C5-C6-C7 44°; C5-C6-C8-C9 17°	1.81
4	C2-C3-C4-C5 0°; C4-C5-C6-C7 43°; C5-C6-C8-C9 -154°	5.09
5	C2-C3-C4-C5 123°; C4-C5-C6-C7 41°; C5-C6-C8-C9 -151°	7.34

**C=C(Br)/C=C\B(O)O**

conformer	shape	energy above the lowest (kJ/mol)
1	C1-C2-C4-C5 55°; C4-C5-B6-O7 7°; C5-B6-O7-H13 -4°; C5-B6-O8-H14 -179°	0.00
2	C1-C2-C4-C5 -179°; C4-C5-B6-O7 -102°; C5-B6-O7-H13 -175°; C5-B6-O8-H14 -11°	3.74
3	C1-C2-C4-C5 50°; C4-C5-B6-O7 -29°; C5-B6-O7-H13 178°; C5-B6-O8-H14 -3°	11.59
4	C1-C2-C4-C5 -49°; C4-C5-B6-O7 149°; C5-B6-O7-H13 -3°; C5-B6-O8-H14 -178°	11.90

14
C=C(Br)/C=C\B(O)O conformer 1, 0.00 kJ/mol
C -0.6134 1.9298 -0.1808
C -0.0698 1.3372 0.8820
Br 1.1398 2.3072 1.9826
C -0.3455 -0.0219 1.3662
C -0.2317 -1.1500 0.6468
B 0.3228 -1.3546 -0.8053
O 0.9247 -0.4084 -1.5783
O 0.2160 -2.6167 -1.3049
H -0.3690 2.9445 -0.4548
H -1.3372 1.3866 -0.7730
H -0.6516 -0.0714 2.4058
H -0.5161 -2.0610 1.1633
H 0.9399 0.4567 -1.1636
H 0.5911 -2.6780 -2.1861

14
C=C(Br)/C=C\B(O)O conformer 2, 3.74 kJ/mol
C 2.7620 -0.4132 0.3046
C 1.4736 -0.0675 0.2313
Br 1.0032 1.7500 0.4850
C 0.4014 -1.0198 -0.0244
C -0.9160 -0.7887 -0.1316
B -1.7508 0.5425 -0.0676
O -2.4228 0.8378 1.0753
O -1.9776 1.3232 -1.1673
H 3.5402 0.3066 0.5006
H 3.0363 -1.4498 0.1640
H 0.7690 -2.0368 -0.1198
H -1.5157 -1.6800 -0.3019
H -2.9556 1.6297 0.9728
H -1.4471 1.0658 -1.9209

14
C=C(Br)/C=C\B(O)O conformer 3, 11.59 kJ/mol
C 1.3505 0.8445 1.4463
C 1.6073 0.5798 0.1692
Br 2.8244 1.6854 -0.7944
C 1.1024 -0.5387 -0.6323
C -0.1742 -0.9432 -0.7548
B -1.4970 -0.3138 -0.2092
O -1.5507 0.4301 0.9269
O -2.6765 -0.5146 -0.8761
H 0.6715 0.2074 1.9912
H 1.7983 1.6875 1.9491
H 1.8691 -1.0527 -1.2029
H -0.3020 -1.7992 -1.4140
H -2.4433 0.7476 1.0836
H -2.5799 -1.0201 -1.6825

14
C=C(Br)/C=C\B(O)O conformer 4, 11.90 kJ/mol
C 1.9829 -0.3626 -0.2728
C 1.0092 -1.1798 -0.6629
Br 1.2987 -3.0579 -0.6826
C -0.3164 -0.7857 -1.1464
C -1.1341 0.0912 -0.5415
B -0.9464 0.8113 0.8353
O -1.4569 2.0641 1.0507
O -0.3210 0.1997 1.8723
H 1.8174 0.7051 -0.3019
H 2.9360 -0.7324 0.0707
H -0.6236 -1.2585 -2.0730
H -2.0519 0.3092 -1.0828
H -1.8797 2.4410 0.2797
H -0.3143 0.7553 2.6551

**C=C(Br)/C=C/[C@@H]1CO1**

conformer	shape	energy above the lowest (kJ/mol)
1	C1-C2-C4-C5 -179°; C4-C5-C6-C7 -151°	0.00
2	C1-C2-C4-C5 -180°; C4-C5-C6-C7 69°	0.35
3	C1-C2-C4-C5 40°; C4-C5-C6-C7 -152°	10.47
4	C1-C2-C4-C5 -41°; C4-C5-C6-C7 68°	12.59
5	C1-C2-C4-C5 40°; C4-C5-C6-C7 70°	12.77

15
C=C(Br)/C=C/[C@@H]1CO1 conformer 1, 0.00 kJ/mol
C -0.1346 -2.2977 -2.2794
C -0.0893 -1.0438 -1.8214
Br -0.2770 0.3852 -3.0521
C 0.0986 -0.7079 -0.4196
C 0.1396 0.5198 0.1098
C 0.3071 0.7473 1.5514
C -0.2595 1.9374 2.1929
O 1.1362 1.8606 1.9177
H -0.0274 -3.1157 -1.5802
H -0.2748 -2.5226 -3.3243
H 0.2079 -1.5706 0.2299
H 0.0467 1.3985 -0.5159
H 0.4590 -0.1348 2.1637
H -0.5258 1.8964 3.2413
H -0.8068 2.6480 1.5862

15
C=C(Br)/C=C/[C@@H]1CO1 conformer 2, 0.35 kJ/mol
C 2.0485 -1.9997 -1.0362
C 0.9688 -1.7404 -0.2936
Br -0.0142 -3.1975 0.4208
C 0.4985 -0.3967 -0.0019
C -0.5663 -0.0713 0.7379
C -0.9804 1.3295 0.9580
C -1.5362 2.1402 -0.1336
O -0.1990 2.3395 0.3259
H 2.6133 -1.1733 -1.4453
H 2.3764 -3.0058 -1.2419
H 1.0906 0.3996 -0.4394
H -1.1702 -0.8387 1.2053
H -1.2906 1.5793 1.9668
H -1.6167 1.6892 -1.1143
H -2.2225 2.9461 0.0915

15
C=C(Br)/C=C/[C@@H]1CO1 conformer 3, 10.47 kJ/mol
C -2.1554 1.8282 -0.2307
C -2.1003 0.5039 -0.3604
Br -3.7026 -0.5160 -0.2848
C -0.8924 -0.2943 -0.5692
C 0.2635 -0.0443 0.0542
C 1.4812 -0.8340 -0.1786
C 2.4942 -0.9767 0.8705
O 2.7056 -0.0850 -0.2212
H -1.2460 2.4052 -0.3228
H -3.0850 2.3444 -0.0512
H -0.9700 -1.1304 -1.2542
H 0.3394 0.7631 0.7733
H 1.4119 -1.6125 -0.9299
H 3.1281 -1.8538 0.8777
H 2.3276 -0.4979 1.8273

15
C=C(Br)/C=C/[C@@H]1CO1 conformer 4, 12.59 kJ/mol
C 1.5346 -1.4182 -1.9957
C 0.6395 -0.4371 -1.8976
Br -0.2864 0.1463 -3.4531
C 0.2648 0.2827 -0.6809
C 0.0958 -0.3261 0.4965
C -0.2754 0.4006 1.7289
C -1.5960 1.0273 1.8721
O -0.4295 1.8116 1.6187
H 2.0928 -1.7118 -1.1178
H 1.7315 -1.9184 -2.9306
H 0.1069 1.3511 -0.7549
H 0.2115 -1.4004 0.5804
H 0.2230 0.0796 2.6373
H -2.2854 0.9595 1.0402
H -2.0276 1.1534 2.8564

**C=C(Br)/C=C\[C@@H]1CO1**

conformer	shape	energy above the lowest (kJ/mol)
1	C1-C2-C4-C5 45°; C4-C5-C6-C7 -140°	0.00
2	C1-C2-C4-C5 -52°; C4-C5-C6-C7 -165°	1.89
3	C1-C2-C4-C5 -172°; C4-C5-C6-C7 -133°	5.52
4	C1-C2-C4-C5 -42°; C4-C5-C6-C7 -58°	7.78

15
C=C(Br)/C=C\[C@@H]1CO1 conformer 1, 0.00 kJ/mol
C 1.5392 -1.4224 -0.5626
C 0.4811 -1.8607 0.1185
Br -0.0572 -3.6757 -0.0587
C -0.3413 -1.0871 1.0482
C -0.7881 0.1556 0.8221
C -0.6090 0.9343 -0.4138
C -0.3074 2.3695 -0.3527
O -1.6245 1.9203 -0.6505
H 1.8755 -0.4052 -0.4182
H 2.0885 -2.0613 -1.2360
H -0.6069 -1.5808 1.9738
H -1.3720 0.6498 1.5893
H -0.3049 0.3902 -1.2991
H -0.1929 2.8399 0.6161
H 0.2199 2.8337 -1.1763

15
C=C(Br)/C=C\[C@@H]1CO1 conformer 2, 1.89 kJ/mol
C 0.9246 1.9420 0.8984
C 1.3977 0.7197 1.1304
Br 2.1480 0.3062 2.8293
C 1.4464 -0.3912 0.1758
C 0.4066 -0.8318 -0.5437
C -0.9763 -0.3383 -0.4394
C -2.0774 -1.1069 -1.0221
O -1.5880 0.0578 -1.6824
H 0.5338 2.1780 -0.0818
H 0.9331 2.7088 1.6572
H 2.4057 -0.8821 0.0714
H 0.5715 -1.6293 -1.2578
H -1.1988 0.3227 0.3874
H -3.0694 -1.0135 -0.5998
H -1.8575 -2.0419 -1.5229

15
C=C(Br)/C=C\[C@@H]1CO1 conformer 3, 5.52 kJ/mol
C 0.8198 -3.0035 -0.1102
C 0.6988 -1.6736 -0.1754
Br 2.1580 -0.6954 -0.8940
C -0.4790 -0.9759 0.3229
C -0.8779 0.3024 0.2383
C -0.2756 1.4622 -0.4462
C -0.1506 2.7343 0.2751
O -1.1995 2.5412 -0.6669
H 1.6997 -3.5166 -0.4633
H 0.0102 -3.5870 0.3059
H -1.1372 -1.6443 0.8670
H -1.8082 0.5517 0.7359
H 0.3916 1.2881 -1.2748
H 0.6181 3.4352 -0.0236
H -0.4682 2.7813 1.3094

15
C=C(Br)/C=C\[C@@H]1CO1 conformer 4, 7.78 kJ/mol
C -1.8205 0.4347 0.5802
C -1.3293 -0.8001 0.4877
Br -2.4288 -2.1915 -0.1991
C 0.0092 -1.2464 0.8753
C 1.1411 -0.5713 0.6395
C 1.2534 0.7124 -0.0925
C 0.7763 0.8467 -1.4660
O 2.1726 0.7009 -1.1889
H -2.8225 0.6738 0.2600
H -1.2106 1.2181 1.0068
H 0.0642 -2.2074 1.3699
H 2.0758 -0.9908 0.9913
H 1.3220 1.6120 0.5119
H 0.3122 -0.0103 -1.9364
H 0.4848 1.8194 -1.8399